Conformers of CP(C)/C=C\C=N\CC#N, computed (gas phase, atoms numbered as in the SMILES, hydrogens last, ±0.1 kcal/mol)

conformer: shape, relative energy (kcal/mol)
1: C1-P2-C4-C5 128°; C4-C5-C6-N7 -180°; C6-N7-C8-C9 -121°, 0.00
2: C1-P2-C4-C5 126°; C4-C5-C6-N7 -179°; C6-N7-C8-C9 -119°, 0.01